Calculated enthalpies of isomers (isolated molecules, 298.15 K)

C11H19N3O3 (±1.1 kJ/mol):

isomer: ΔH relative to the lowest isomer listed (kJ/mol)
O=C(N[C@H]1C[C@H]1[N+](=O)[O-])[C@H]1CCCCCNC1: 18.2
O=C(N[C@H]1C[C@@H]1[N+](=O)[O-])[C@H]1CCCCCNC1: 16.3
O=C(N[C@H]1C[C@H]1[N+](=O)[O-])[C@@H]1CCCCCNC1: 0.0
O=C(N[C@H]1C[C@@H]1[N+](=O)[O-])[C@@H]1CCCCCNC1: 9.0

C10H20N2OSSi (±3 kJ/mol):

C[Si](C)(C)[C@H]1CN[C@H]2CCS[C@@]12/C=N/O: 139.0
C[C@H](C[Si](C)(C)C)OCCc1ncns1: 0.0

C6H5F3 (±0.8 kJ/mol):

CC#C/C=C/C(F)(F)F: 0.0
CC#C/C=C\C(F)(F)F: 9.6